## Calculated conformers (isolated molecules, atoms numbered as in the SMILES, hydrogens last, machine-learned potential, ±0.4 kJ/mol)

### N#CCN(CC(=O)c1nnccc1C(F)(F)F)NCO

{"conformer": "1", "shape": "C2-C3-N4-C5 -67°; C3-N4-C5-C6 -170°; N4-C5-C6-O7 -131°; C5-C6-C8-N9 40°; C12-C13-C14-F15 -18°", "delta_e_kj_per_mol": 0.0}
{"conformer": "2", "shape": "C2-C3-N4-C5 62°; C3-N4-C5-C6 70°; N4-C5-C6-O7 -7°; C5-C6-C8-N9 20°; C12-C13-C14-F15 -129°", "delta_e_kj_per_mol": 7.4}
{"conformer": "3", "shape": "C2-C3-N4-C5 54°; C3-N4-C5-C6 165°; N4-C5-C6-O7 131°; C5-C6-C8-N9 -37°; C12-C13-C14-F15 18°", "delta_e_kj_per_mol": 9.7}
{"conformer": "4", "shape": "C2-C3-N4-C5 67°; C3-N4-C5-C6 85°; N4-C5-C6-O7 -88°; C5-C6-C8-N9 48°; C12-C13-C14-F15 101°", "delta_e_kj_per_mol": 10.3}
{"conformer": "5", "shape": "C2-C3-N4-C5 -72°; C3-N4-C5-C6 68°; N4-C5-C6-O7 69°; C5-C6-C8-N9 18°; C12-C13-C14-F15 -14°; hydrogen bond N18-H···O7 2.20 Å", "delta_e_kj_per_mol": 10.4}

### C1CC[C@@H]2CNCO[C@]23CCOC[C@@H]3C1

{"conformer": "1", "shape": "C3 on C4 equatorial; C10 on C9 axial; C14 on C9 equatorial; O8 on C9 axial; C4 on C9 equatorial; C15 on C14 axial", "delta_e_kj_per_mol": 0.0}
{"conformer": "2", "shape": "differs in other angles", "delta_e_kj_per_mol": 30.7}

### C1CC[C@@H]2CNCO[C@@]23CCOC[C@@H]3C1

{"conformer": "1", "shape": "C3 on C4 axial; C10 on C9 axial; C14 on C9 equatorial; O8 on C9 axial; C4 on C9 equatorial; C15 on C14 equatorial", "delta_e_kj_per_mol": 0.0}
{"conformer": "2", "shape": "differs in other angles", "delta_e_kj_per_mol": 12.0}
{"conformer": "3", "shape": "differs in other angles", "delta_e_kj_per_mol": 26.8}
{"conformer": "4", "shape": "differs in other angles", "delta_e_kj_per_mol": 30.5}

### OCCc1ccc(S)c(O)c1

{"conformer": "1", "shape": "H12-O1-C2-C3 -60°; O1-C2-C3-C4 63°; C2-C3-C4-C5 -93°; C6-C7-S8-H19 -95°; C7-C9-O10-H20 3°", "delta_e_kj_per_mol": 0.0}
{"conformer": "2", "shape": "H12-O1-C2-C3 59°; O1-C2-C3-C4 -63°; C2-C3-C4-C5 -83°; C6-C7-S8-H19 -95°; C7-C9-O10-H20 3°", "delta_e_kj_per_mol": 0.2}
{"conformer": "3", "shape": "H12-O1-C2-C3 -60°; O1-C2-C3-C4 64°; C2-C3-C4-C5 86°; C6-C7-S8-H19 -95°; C7-C9-O10-H20 3°", "delta_e_kj_per_mol": 0.3}
{"conformer": "4", "shape": "H12-O1-C2-C3 179°; O1-C2-C3-C4 180°; C2-C3-C4-C5 -85°; C6-C7-S8-H19 -95°; C7-C9-O10-H20 4°", "delta_e_kj_per_mol": 4.6}
{"conformer": "5", "shape": "H12-O1-C2-C3 -172°; O1-C2-C3-C4 68°; C2-C3-C4-C5 96°; C6-C7-S8-H19 177°; C7-C9-O10-H20 -179°", "delta_e_kj_per_mol": 14.5}

### O=C(O)c1ccc2c(Cl)cccc2c1

{"conformer": "1", "shape": "O1-C2-O3-H15 0°; O1-C2-C4-C5 -1°", "delta_e_kj_per_mol": 0.0}
{"conformer": "2", "shape": "O1-C2-O3-H15 0°; O1-C2-C4-C5 -180°", "delta_e_kj_per_mol": 0.6}
{"conformer": "3", "shape": "O1-C2-O3-H15 173°; O1-C2-C4-C5 160°", "delta_e_kj_per_mol": 26.4}

### CCC(=O)/C=C\CC(C)=O

{"conformer": "1", "shape": "C1-C2-C3-O4 2°; C2-C3-C5-C6 -180°; C5-C6-C7-C8 -180°; C6-C7-C8-C9 -180°", "delta_e_kj_per_mol": 0.0}
{"conformer": "2", "shape": "C1-C2-C3-O4 -2°; C2-C3-C5-C6 -175°; C5-C6-C7-C8 -72°; C6-C7-C8-C9 157°", "delta_e_kj_per_mol": 0.9}
{"conformer": "3", "shape": "C1-C2-C3-O4 -1°; C2-C3-C5-C6 164°; C5-C6-C7-C8 104°; C6-C7-C8-C9 -84°", "delta_e_kj_per_mol": 2.4}
{"conformer": "4", "shape": "C1-C2-C3-O4 1°; C2-C3-C5-C6 -163°; C5-C6-C7-C8 -105°; C6-C7-C8-C9 91°", "delta_e_kj_per_mol": 2.4}